**Electron affinities of radicals, computed (isolated molecules, 298.15 K, from a machine-learned potential, ±0.5 kcal/mol)**

| radical | anion | electron affinity (kcal/mol) |
| --- | --- | --- |
| N[C](O)C(=O)NCO | N[C-](O)C(=O)NCO | 26.4 |
| CS(=O)(=O)CNC(=O)[C](N)C1CC1 | CS(=O)(=O)CNC(=O)[C-](N)C1CC1 | 38.4 |
| CC(=O)CC([NH])c1ccncc1 | CC(=O)CC([NH-])c1ccncc1 | 39.0 |
| CSCC(=N[O])[Si](C)(C)C | CSCC(=N[O-])[Si](C)(C)C | 45.7 |
| CS(=O)(=O)[CH]NC(=O)C(N)C1CC1 | CS(=O)(=O)[CH-]NC(=O)C(N)C1CC1 | 46.6 |
| [NH]C(O)C(=O)NCO | [NH-]C(O)C(=O)NCO | 47.2 |
| C[C](C=O)Cc1ccc(C#N)cc1 | C[C-](C=O)Cc1ccc(C#N)cc1 | 50.0 |
| CC([CH]C=O)CCl | CC([CH-]C=O)CCl | 51.0 |
| CC(=O)[CH]C(N)c1ccncc1 | CC(=O)[CH-]C(N)c1ccncc1 | 53.4 |
| [CH2]C(=O)CC(N)c1ccncc1 | [CH2-]C(=O)CC(N)c1ccncc1 | 53.6 |
| [CH2]S(=O)(=O)CNC(=O)C(N)C1CC1 | [CH2-]S(=O)(=O)CNC(=O)C(N)C1CC1 | 57.5 |
| COc1csc([S])n1 | COc1csc([S-])n1 | 59.8 |
| NC(O)C(=O)NC[O] | NC(O)C(=O)NC[O-] | 60.7 |
| NC([O])C(=O)NCO | NC([O-])C(=O)NCO | 71.3 |
| C=CC[N]S(=O)(=O)c1cccc(C(C)C)c1 | C=CC[N-]S(=O)(=O)c1cccc(C(C)C)c1 | 73.6 |
| NC(O)C(=O)[N]CO | NC(O)C(=O)[N-]CO | 79.9 |
| CS(=O)(=O)C[N]C(=O)C(N)C1CC1 | CS(=O)(=O)C[N-]C(=O)C(N)C1CC1 | 86.4 |